## Vibrations (calculated, isolated molecules, harmonic)

### C=C[C@H](N/C=C/S(C)(=O)=O)[N+](=O)[O-], C6H10N2O4S

Harmonic vibrations (cm^-1): 35, 41, 52, 84, 102, 119, 174, 204, 222, 238, 276, 309, 322, 375, 401, 430, 503, 521, 526, 571, 613, 644, 687, 764, 790, 801, 875, 884, 967, 977, 985, 1000, 1008, 1023, 1041, 1164, 1172, 1269, 1271, 1297, 1321, 1348, 1354, 1362, 1376, 1390, 1457, 1462, 1462, 1543, 1629, 1687, 1701, 3061, 3102, 3162, 3166, 3177, 3192, 3201, 3206, 3256, 3625
Zero-point energy: 108.6 kcal/mol
Entropy at 298.15 K (vibrations below 60 cm^-1 counted as 60): 495.6 J/(mol K)
Rotational constants (GHz): 1.354, 0.356, 0.320

### C=C[C@H](N/C=C\S(C)(=O)=O)[N+](=O)[O-], C6H10N2O4S

Harmonic vibrations (cm^-1): 36, 42, 47, 62, 69, 99, 210, 225, 236, 242, 274, 322, 357, 375, 409, 428, 474, 498, 539, 601, 660, 694, 717, 751, 775, 802, 823, 870, 962, 969, 978, 984, 988, 1004, 1105, 1154, 1186, 1240, 1280, 1292, 1322, 1345, 1357, 1365, 1386, 1404, 1460, 1465, 1468, 1519, 1620, 1693, 1704, 3055, 3118, 3157, 3161, 3162, 3172, 3173, 3231, 3253, 3507
Zero-point energy: 108.5 kcal/mol
Entropy at 298.15 K (vibrations below 60 cm^-1 counted as 60): 497.9 J/(mol K)
Rotational constants (GHz): 1.471, 0.380, 0.348